A relaxed molecule, calculated positions (Å). Atoms in the order of the SMILES, hydrogens last

**C#CC[C@H]1COO1**

{"atoms": ["C", "C", "C", "C", "C", "O", "O", "H", "H", "H", "H", "H", "H"],
 "positions": [[1.713, -2.077, -0.298], [1.416, -0.945, -0.01], [0.99, 0.415, 0.313], [-0.315, 0.733, -0.384], [-1.58, 0.094, 0.14], [-2.163, 1.41, 0.281], [-0.829, 2.027, 0.013], [1.991, -3.071, -0.544], [0.852, 0.522, 1.389], [1.752, 1.131, 0.004], [-0.206, 0.68, -1.467], [-2.154, -0.525, -0.545], [-1.467, -0.396, 1.108]]}

Bonds of each atom but hydrogen, with their lengths:
C1: C2 1.205, H8 1.061
C2: C1 1.205, C3 1.461
C3: C2 1.461, C4 1.513, H9 1.090, H10 1.090
C4: C3 1.513, C5 1.511, O7 1.448, H11 1.090
C5: C4 1.511, O6 1.446, H12 1.087, H13 1.091
O6: C5 1.446, O7 1.494
O7: C4 1.448, O6 1.494

Triple bond: C1#C2